Reaction enthalpies from bond strengths (computed, isolated molecules, 298.15 K, bond dissociation enthalpies in kJ/mol, ±2 kJ/mol)

CC(=O)NCC(CC=O)C(C)C + water (O) -> CC(=O)NCO + CC(C)CCC=O: ΔH 37 kJ/mol
  broken: C-C in CC(=O)NCC(CC=O)C(C)C 346, O-H in water (O) 496
  formed: C-O in CC(=O)NCO 389, C-H in CC(C)CCC=O 416

CC(=O)NCCCC=O + hydrogen chloride (Cl) -> CC(=O)NCCCl + acetaldehyde (CC=O): ΔH 26 kJ/mol
  broken: C-C in CC(=O)NCCCC=O 356, Cl-H in hydrogen chloride (Cl) 431
  formed: C-Cl in CC(=O)NCCCl 362, C-H in acetaldehyde (CC=O) 399

CC(=O)OC(CC=O)CCc1ccccc1 + hydrogen bromide (Br) -> CC(=O)OC(Br)CCc1ccccc1 + acetaldehyde (CC=O): ΔH 19 kJ/mol
  broken: C-C in CC(=O)OC(CC=O)CCc1ccccc1 345, Br-H in hydrogen bromide (Br) 365
  formed: C-Br in CC(=O)OC(Br)CCc1ccccc1 292, C-H in acetaldehyde (CC=O) 399

CC(=O)OCC(CC=O)c1cccs1 + hydrogen fluoride (F) -> O=CF + CC(=O)OCC(C)c1cccs1: ΔH -8 kJ/mol
  broken: C-C in CC(=O)OCC(CC=O)c1cccs1 352, F-H in hydrogen fluoride (F) 570
  formed: C-F in O=CF 504, C-H in CC(=O)OCC(C)c1cccs1 426

CC(Br)CC=O + hydrogen sulfide (S) -> O=CCS + bromoethane (CCBr): ΔH 27 kJ/mol
  broken: C-C in CC(Br)CC=O 341, S-H in hydrogen sulfide (S) 380
  formed: C-S in O=CCS 281, C-H in bromoethane (CCBr) 413